Vibrations, computed (isolated molecules, harmonic)

C#CC[C@H]1C=C[C@@H](C#C)C=C1, C11H10

Frequencies (harmonic, cm-1): 28, 72, 120, 146, 165, 261, 284, 337, 376, 402, 486, 532, 547, 582, 617, 644, 644, 654, 654, 728, 749, 827, 889, 935, 954, 981, 998, 1004, 1032, 1037, 1074, 1119, 1188, 1215, 1224, 1288, 1297, 1337, 1345, 1380, 1415, 1445, 1480, 1690, 1737, 2169, 2174, 2998, 3009, 3044, 3089, 3152, 3166, 3182, 3186, 3462, 3463
Zero-point energy: 442.7 kJ/mol
Entropy at 298.15 K (vibrations below 60 cm^-1 counted as 60): 420.9 J/(mol K)
Rotational constants (GHz): 2.423, 0.609, 0.568

C#CC[C@H]1C=C[C@H](C#C)C=C1, C11H10

Frequencies (harmonic, cm-1): 33, 73, 103, 144, 153, 266, 286, 337, 404, 420, 445, 526, 537, 581, 640, 644, 647, 654, 655, 722, 755, 824, 886, 936, 954, 978, 994, 1006, 1036, 1039, 1076, 1122, 1187, 1214, 1224, 1287, 1298, 1335, 1345, 1380, 1415, 1445, 1480, 1690, 1736, 2170, 2174, 2998, 3006, 3043, 3088, 3152, 3166, 3182, 3186, 3463, 3463
Zero-point energy: 442.6 kJ/mol
Entropy at 298.15 K (vibrations below 60 cm^-1 counted as 60): 421.8 J/(mol K)
Rotational constants (GHz): 3.281, 0.563, 0.508

O=C(CS)C(=O)CCCO, C6H10O3S

Frequencies (harmonic, cm-1): 66, 81, 88, 104, 163, 194, 211, 251, 277, 288, 378, 409, 440, 500, 537, 552, 715, 743, 760, 839, 858, 894, 935, 978, 1009, 1049, 1101, 1105, 1170, 1180, 1220, 1261, 1300, 1304, 1338, 1374, 1388, 1452, 1456, 1479, 1486, 1525, 1759, 1766, 2700, 3022, 3050, 3068, 3071, 3071, 3104, 3132, 3152, 3780
Zero-point energy: 413.5 kJ/mol
Entropy at 298.15 K (vibrations below 60 cm^-1 counted as 60): 438.4 J/(mol K)
Rotational constants (GHz): 1.719, 0.830, 0.696

CP(C)C[C@@H](F)OC(F)(F)F, C5H9F4OP

Frequencies (harmonic, cm-1): 21, 36, 55, 102, 152, 182, 190, 208, 219, 249, 296, 334, 392, 442, 458, 539, 612, 665, 690, 693, 728, 761, 801, 837, 880, 909, 948, 972, 1038, 1064, 1153, 1206, 1221, 1243, 1290, 1314, 1321, 1336, 1389, 1444, 1458, 1468, 1469, 1478, 1483, 3028, 3031, 3043, 3096, 3111, 3116, 3116, 3130, 3145
Zero-point energy: 380.2 kJ/mol
Entropy at 298.15 K (vibrations below 60 cm^-1 counted as 60): 467.1 J/(mol K)
Rotational constants (GHz): 1.593, 0.548, 0.462

ClC/C=C/OC[C@@H]1CO1, C6H9ClO2

Frequencies (harmonic, cm-1): 48, 50, 97, 118, 139, 250, 295, 322, 390, 425, 482, 648, 721, 811, 825, 884, 901, 947, 965, 1010, 1025, 1105, 1124, 1161, 1164, 1185, 1194, 1254, 1281, 1284, 1293, 1333, 1371, 1383, 1476, 1495, 1500, 1540, 1705, 3013, 3068, 3092, 3114, 3153, 3154, 3196, 3209, 3210
Zero-point energy: 379.3 kJ/mol
Entropy at 298.15 K (vibrations below 60 cm^-1 counted as 60): 414.3 J/(mol K)
Rotational constants (GHz): 4.904, 0.406, 0.392

N#C[C@@H]1CCC(=O)[C@@H](S)C1, C7H9NOS

Frequencies (harmonic, cm-1): 59, 87, 128, 200, 213, 250, 304, 310, 332, 395, 443, 551, 583, 631, 708, 720, 810, 828, 874, 916, 953, 979, 995, 1049, 1099, 1103, 1139, 1163, 1224, 1231, 1286, 1312, 1330, 1347, 1370, 1376, 1387, 1482, 1489, 1504, 1777, 2289, 2682, 3041, 3047, 3054, 3057, 3076, 3111, 3114, 3133
Zero-point energy: 392.0 kJ/mol
Entropy at 298.15 K (vibrations below 60 cm^-1 counted as 60): 408.0 J/(mol K)
Rotational constants (GHz): 1.734, 0.890, 0.700